**Bond lengths and angles, calculated (isolated molecules, atoms numbered as in the SMILES, hydrogens last)**

C#C[C@@H](C=O)/C=C/c1ccc(F)cc1:

bond,length (Å)
C1#C2,1.205
C2-C3,1.458
C3-C4,1.529
C4=O5,1.202
C3-C6,1.510
C6=C7,1.336
C7-C8,1.467
C8:C9,1.400
C9:C10,1.386
C10:C11,1.385
C11-F12,1.342
C11:C13,1.381
C13:C14,1.390
C14:C8,1.397

angle,value (degrees)
C1-C2-C3,177.4
C2-C3-C4,109.6
C2-C3-C6,114.0
C4-C3-C6,106.4
C3-C4-O5,123.1
C3-C6-C7,124.7
C6-C7-C8,126.0
C7-C8-C9,123.0
C7-C8-C14,118.7
C9-C8-C14,118.3
C8-C9-C10,121.1
C9-C10-C11,118.7
C10-C11-F12,118.8
C10-C11-C13,122.2

O=C(COc1ccccc1)[C@@H](O)c1cccs1:

bond,length (Å)
O1=C2,1.210
C2-C3,1.518
C3-O4,1.410
O4-C5,1.370
C5:C6,1.395
C6:C7,1.385
C7:C8,1.394
C8:C9,1.386
C9:C10,1.396
C2-C11,1.528
C11-O12,1.400
C11-C13,1.504
C13:C14,1.368
C14:C15,1.422
C15:C16,1.366
C16:S17,1.711
C10:C5,1.391
S17:C13,1.718

angle,value (degrees)
O1-C2-C3,121.1
O1-C2-C11,120.1
C3-C2-C11,118.8
C2-C3-O4,113.3
C3-O4-C5,116.9
O4-C5-C6,115.2
O4-C5-C10,124.4
C6-C5-C10,120.4
C5-C6-C7,119.8
C6-C7-C8,120.5
C7-C8-C9,119.3
C8-C9-C10,121.0
C9-C10-C5,119.0
C2-C11-O12,109.1

Clc1ncc(Cc2ccccc2)cn1:

bond,length (Å)
Cl1-C2,1.725
C2:N3,1.327
N3:C4,1.331
C4:C5,1.393
C5-C6,1.504
C6-C7,1.511
C7:C8,1.396
C8:C9,1.388
C9:C10,1.392
C10:C11,1.389
C11:C12,1.393
C5:C13,1.387
C13:N14,1.337
N14:C2,1.322
C12:C7,1.392

angle,value (degrees)
Cl1-C2-N3,115.8
Cl1-C2-N14,116.1
N3-C2-N14,128.1
C2-N3-C4,115.2
N3-C4-C5,123.1
C4-C5-C6,122.0
C4-C5-C13,115.2
C6-C5-C13,122.8
C5-C6-C7,112.6
C6-C7-C8,120.3
C6-C7-C12,120.9
C8-C7-C12,118.9
C7-C8-C9,120.6
C8-C9-C10,120.1

COc1ccc([C@@H](N)CC(F)(F)F)cc1:

bond,length (Å)
C1-O2,1.414
O2-C3,1.359
C3:C4,1.392
C4:C5,1.394
C5:C6,1.389
C6-C7,1.511
C7-N8,1.462
C7-C9,1.531
C9-C10,1.504
C10-F11,1.341
C10-F12,1.344
C10-F13,1.338
C6:C14,1.396
C14:C15,1.384
C15:C3,1.396

angle,value (degrees)
C1-O2-C3,116.9
O2-C3-C4,124.5
O2-C3-C15,115.8
C4-C3-C15,119.7
C3-C4-C5,119.6
C4-C5-C6,121.2
C5-C6-C7,121.1
C5-C6-C14,118.4
C7-C6-C14,120.5
C6-C7-N8,109.7
C6-C7-C9,109.1
N8-C7-C9,109.7
C7-C9-C10,114.5
C9-C10-F11,111.8